**Conformers, computed (isolated molecules, atoms numbered as in the SMILES, hydrogens last, ±0.1 kcal/mol)**

CC(=O)[C@H]1CCC[C@H](C(C)(C)C)N1:

conformer: shape | energy above the lowest (kcal/mol)
- 1: C1-C2-C4-C5 45°; C7-C8-C9-C10 -179°; C2 on C4 axial; C9 on C8 equatorial | 0.00
- 2: C1-C2-C4-C5 -169°; C7-C8-C9-C10 -69°; C2 on C4 axial; C9 on C8 equatorial | 0.43
- 3: C1-C2-C4-C5 53°; C7-C8-C9-C10 53° | 3.87
- 4: C1-C2-C4-C5 -169°; C7-C8-C9-C10 -70° | 4.24

CC(=O)[C@H]1CCC[C@@H](C(C)(C)C)N1:

- 1: C1-C2-C4-C5 41°; C7-C8-C9-C10 -178°; C2 on C4 equatorial; C9 on C8 equatorial | 0.00
- 2: C1-C2-C4-C5 -56°; C7-C8-C9-C10 59°; C2 on C4 equatorial; C9 on C8 equatorial | 1.16
- 3: C1-C2-C4-C5 -106°; C7-C8-C9-C10 -51°; C2 on C4 equatorial; C9 on C8 equatorial | 1.93
- 4: C1-C2-C4-C5 82°; C7-C8-C9-C10 -169°; hydrogen bond N13-H···O3 2.18 Å | 4.10
- 5: C1-C2-C4-C5 56°; C7-C8-C9-C10 58°; hydrogen bond N13-H···O3 2.19 Å | 5.80

CC(=O)[C@H]1CCC[C@H](C2CC2)N1:

- 1: C1-C2-C4-C5 46°; C7-C8-C9-C10 86°; C2 on C4 axial; C9 on C8 equatorial | 0.00
- 2: C1-C2-C4-C5 45°; C7-C8-C9-C10 -149°; C2 on C4 axial; C9 on C8 equatorial | 1.94
- 3: C1-C2-C4-C5 87°; C7-C8-C9-C10 85°; C2 on C4 equatorial; C9 on C8 axial | 3.17
- 4: C1-C2-C4-C5 137°; C7-C8-C9-C10 89°; C2 on C4 equatorial; C9 on C8 axial | 3.84
- 5: C1-C2-C4-C5 -108°; C7-C8-C9-C10 88°; C2 on C4 equatorial; C9 on C8 axial | 4.64

CC(=O)[C@H]1CCC[C@H](CO)N1:

- 1: C1-C2-C4-C5 46°; C7-C8-C9-O10 -63°; C8-C9-O10-H25 -41°; C2 on C4 axial; C9 on C8 equatorial; hydrogen bond O10-H···N11 2.25 Å | 0.00
- 2: C1-C2-C4-C5 85°; C7-C8-C9-O10 -176°; C8-C9-O10-H25 32°; C2 on C4 equatorial; C9 on C8 axial; hydrogen bond O10-H···N11 2.11 Å | 0.82
- 3: C1-C2-C4-C5 46°; C7-C8-C9-O10 65°; C8-C9-O10-H25 66°; C2 on C4 axial; C9 on C8 equatorial | 2.20
- 4: C1-C2-C4-C5 44°; C7-C8-C9-O10 64°; C8-C9-O10-H25 179°; C2 on C4 axial; C9 on C8 equatorial | 2.57
- 5: C1-C2-C4-C5 -104°; C7-C8-C9-O10 -178°; C8-C9-O10-H25 35°; C2 on C4 equatorial; C9 on C8 axial; hydrogen bond O10-H···N11 2.16 Å | 3.34

CC(=O)[C@H]1CCC[C@@H](CO)N1:

- 1: C1-C2-C4-C5 88°; C7-C8-C9-O10 -177°; C8-C9-O10-H25 -40°; C2 on C4 equatorial; C9 on C8 equatorial; hydrogen bond O10-H···N11 2.25 Å | 0.00
- 2: C1-C2-C4-C5 156°; C7-C8-C9-O10 -178°; C8-C9-O10-H25 -40°; C2 on C4 equatorial; C9 on C8 equatorial; hydrogen bond O10-H···N11 2.26 Å | 0.90
- 3: C1-C2-C4-C5 43°; C7-C8-C9-O10 -178°; C8-C9-O10-H25 -165°; C2 on C4 equatorial; C9 on C8 equatorial | 1.03
- 4: C1-C2-C4-C5 43°; C7-C8-C9-O10 -180°; C8-C9-O10-H25 71°; C2 on C4 equatorial; C9 on C8 equatorial | 1.36
- 5: C1-C2-C4-C5 -98°; C7-C8-C9-O10 -178°; C8-C9-O10-H25 -38°; C2 on C4 equatorial; C9 on C8 equatorial; hydrogen bond O10-H···N11 2.25 Å | 1.67

CC(=O)[C@H]1CCC[C@@H](Cc2ccccc2)N1:

- 1: C1-C2-C4-C5 44°; C7-C8-C9-C10 -176°; C8-C9-C10-C11 83°; C2 on C4 equatorial; C9 on C8 equatorial | 0.00
- 2: C1-C2-C4-C5 -164°; C7-C8-C9-C10 -180°; C8-C9-C10-C11 -98°; C2 on C4 equatorial; C9 on C8 equatorial | 0.65
- 3: C1-C2-C4-C5 41°; C7-C8-C9-C10 -63°; C8-C9-C10-C11 -77°; C2 on C4 equatorial; C9 on C8 equatorial | 0.80
- 4: C1-C2-C4-C5 -64°; C7-C8-C9-C10 -179°; C8-C9-C10-C11 -99°; C2 on C4 equatorial; C9 on C8 equatorial | 0.86
- 5: C1-C2-C4-C5 -90°; C7-C8-C9-C10 -65°; C8-C9-C10-C11 105°; C2 on C4 equatorial; C9 on C8 equatorial | 1.46